Tautomers (calculated, isolated molecules, 298.15 K, ±1.7 to 4 kJ/mol)

| tautomer A | tautomer B | ΔH (A to B) (kJ/mol) | ΔG (A to B) (kJ/mol) | B at equilibrium (%) |
| --- | --- | --- | --- | --- |
| NCN1CCC(=C(N)O)CC1=O | NCN1CCC(C(N)=O)CC1=O | -97.2 | -95.8 | >99 |
| N=C(O)C1C=C(O)N(CN)CC1 | NCN1CCC(C(N)=O)CC1=O | -136.1 | -138.9 | >99 |
| NCN1CCC(=C(N)O)C=C1O | NCN1CCC(C(N)=O)CC1=O | -176.6 | -176.4 | >99 |
| N=C(O)C1CCN(CN)C(=O)C1 | NCN1CCC(C(N)=O)CC1=O | -53.1 | -52.6 | >99 |
| N=C1C=C2C(=N)N=C(C(=O)OC(O)=NC3CCCC3)C=C2CC1 | Nc1ccc2cc(C(=O)OC(=O)NC3CCCC3)nc(N)c2c1 | -263.1 | -262.6 | >99 |
| N=C1C=Cc2cc(=C(O)OC(=O)NC3CCCC3)[nH]c(=N)c2=C1 | Nc1ccc2cc(C(=O)OC(=O)NC3CCCC3)nc(N)c2c1 | -190.9 | -190.2 | >99 |
| N=C1C=Cc2cc(C(=O)OC(=O)NC3CCCC3)nc(N)c2C1 | Nc1ccc2cc(C(=O)OC(=O)NC3CCCC3)nc(N)c2c1 | -79.5 | -80.0 | >99 |
| N=C1C=C2C(=N)N=C(C(=O)OC(=O)NC3CCCC3)C=C2CC1 | Nc1ccc2cc(C(=O)OC(=O)NC3CCCC3)nc(N)c2c1 | -191.1 | -190.1 | >99 |
| COC1=C(O)OC(OC)C1 | COC1CC(OC)C(=O)O1 | -111.2 | -108.8 | >99 |
| C#CN1CCC(C=O)C=C1O | C#CN1CCC(C=O)CC1=O | -69.5 | -70.1 | >99 |
| C#CN1CCC(=CO)C=C1O | C#CN1CCC(C=O)CC1=O | -85.1 | -85.9 | >99 |
| C#CN1CCC(=CO)CC1=O | C#CN1CCC(C=O)CC1=O | -29.1 | -28.8 | >99 |
| OC(=CCCl)C(O)CCl | O=C(CCCl)C(O)CCl | -37.6 | -36.4 | >99 |
| O=C(CCl)C(O)CCCl | O=C(CCCl)C(O)CCl | -8.6 | -7.8 | 96 |
| OC(CCl)=C(O)CCCl | O=C(CCCl)C(O)CCl | -27.2 | -26.6 | >99 |
| OC(=CCl)C(O)CCCl | O=C(CCCl)C(O)CCl | -40.8 | -42.8 | >99 |
| COC(O)=COC(=O)c1cccc(S(C)(=O)=O)c1 | COC(=O)COC(=O)c1cccc(S(C)(=O)=O)c1 | -114.5 | -112.7 | >99 |
| CC(=O)C1C=C(O)N(CO)C1 | CC(=O)C1CC(=O)N(CO)C1 | -107.9 | -111.5 | >99 |
| CC(O)=C1CC(=O)N(CO)C1 | CC(=O)C1CC(=O)N(CO)C1 | -37.5 | -37.9 | >99 |
| CC(O)=C1C=C(O)N(CO)C1 | CC(=O)C1CC(=O)N(CO)C1 | -136.8 | -139.0 | >99 |
| C=C(O)C1CC(=O)N(CO)C1 | CC(=O)C1CC(=O)N(CO)C1 | -43.8 | -47.0 | >99 |
| CC(C)=C1C=C(CO)C=CN1 | CC(C)c1cc(CO)ccn1 | -90.2 | -85.9 | >99 |